Bond dissociation enthalpies (computed, gas phase, 298.15 K, ±0.018 eV)

CC#CCC(=O)Cl

bond	radicals formed	bond dissociation enthalpy (eV)
C-C	[CH2]C#CC + O=[C]Cl	3.175
C-H	CC#C[CH]C(=O)Cl + hydrogen atom, [H]	3.618
C-Cl	CC#CC[C]=O + chlorine atom, [Cl]	3.642
C-H	[CH2]C#CCC(=O)Cl + hydrogen atom, [H]	3.974
C-C	[C]#CC + [CH2]C(=O)Cl	5.108
C-C	methyl radical, [CH3] + [C]#CCC(=O)Cl	5.510

OCCS

bond	radicals formed	bond dissociation enthalpy (eV)
C-S	[CH2]CO + sulfanyl radical, [SH]	3.317
C-C	[CH2]O + [CH2]S	3.558
S-H	OCC[S] + hydrogen atom, [H]	3.786
C-H	O[CH]CS + hydrogen atom, [H]	4.083
C-H	OC[CH]S + hydrogen atom, [H]	4.092
C-O	hydroxyl radical, [OH] + [CH2]CS	4.113
O-H	[O]CCS + hydrogen atom, [H]	4.614